Reaction enthalpies from bond strengths (calculated, isolated molecules, 298.15 K, bond dissociation enthalpies in kcal/mol, ±0.6 kcal/mol)

CC(=O)c1ccnc(C(C)C)c1 + hydrogen bromide, Br -> CC(=O)c1ccnc(Br)c1 + propane, CCC
Broken: C-C in CC(=O)c1ccnc(C(C)C)c1 98.4, Br-H in hydrogen bromide, Br 87.2
Formed: C-Br in CC(=O)c1ccnc(Br)c1 77.4, C-H in propane, CCC 98.4
ΔH = 185.6 - 175.8 = 9.8 kcal/mol